# Isomers, computed (gas phase, 298.15 K)

## C6H9FO3S (±0.2 kcal/mol)

| isomer | relative enthalpy (kcal/mol) |
| --- | --- |
| C[S@@](=O)[C@H](O)/C=C\C(=O)CF | 0.0 |
| C[S@@](=O)[C@@H](O)/C=C/C(=O)CF | 0.8 |
| C[S@@](=O)[C@H](O)/C=C/C(=O)CF | 1.6 |
| C[S@@](=O)[C@@H](O)/C=C\C(=O)CF | 1.9 |

## C4H9NS2 (±0.17 kcal/mol)

| isomer | relative enthalpy (kcal/mol) |
| --- | --- |
| CS[C@@]1(N)C[C@H]1S | 0.0 |
| CS[C@@]1(N)C[C@@H]1S | 0.0 |

## C9H15N4O3PS (±0.3 kcal/mol)

| isomer | relative enthalpy (kcal/mol) |
| --- | --- |
| C/C(=C(\C(N)=O)S(N)(=O)=O)c1cn(P(C)C)cn1 | 0.0 |
| C/C(=C(/C(N)=O)S(N)(=O)=O)c1cn(P(C)C)cn1 | 1.3 |

## C11H21NOS2 (±0.2 kcal/mol)

| isomer | relative enthalpy (kcal/mol) |
| --- | --- |
| CN[C@@]1(C)SC[C@@H](OC)[C@@H]1C/C=C\SC | 0.0 |
| CN[C@@]1(C)SC[C@H](OC)[C@@H]1C/C=C/SC | 0.0 |
| CN[C@@]1(C)SC[C@H](OC)[C@@H]1C/C=C\SC | 0.2 |
| CN[C@@]1(C)SC[C@@H](OC)[C@H]1C/C=C/SC | 1.9 |

## C12H14 (±0.5 kcal/mol)

| isomer | relative enthalpy (kcal/mol) |
| --- | --- |
| CC[C@@H]1C=C(c2ccccc2)C1 | 0.0 |
| CC1=C[C@@H](Cc2ccccc2)C1 | 2.3 |
| CC[C@@H]1C=C1c1ccc(C)cc1 | 21.5 |
| CC(C)[C@@H]1C=C1c1ccccc1 | 22.1 |
| CCC1=C[C@@H]1Cc1ccccc1 | 26.1 |
| CC[C@@H]1C=C1Cc1ccccc1 | 26.8 |

## C6H13BO4S (±0.2 kcal/mol)

| isomer | relative enthalpy (kcal/mol) |
| --- | --- |
| CS(=O)(=O)[C@@H]1CC[C@H](B(O)O)C1 | 0.0 |
| CS(=O)(=O)[C@@H]1CC[C@@H](B(O)O)C1 | 3.2 |